Conformers (calculated, isolated molecules, atoms numbered as in the SMILES, hydrogens last, from a machine-learned potential, ±0.1 kcal/mol):

CN(C)COC(=N)CC#N

conformer: shape | relative energy (kcal/mol)
- 1: C1-N2-C4-O5 65°; N2-C4-O5-C6 179°; C4-O5-C6-N7 0°; O5-C6-C8-C9 179° | 0.00
- 2: C1-N2-C4-O5 -65°; N2-C4-O5-C6 175°; C4-O5-C6-N7 3°; O5-C6-C8-C9 57° | 1.59
- 3: C1-N2-C4-O5 -65°; N2-C4-O5-C6 174°; C4-O5-C6-N7 5°; O5-C6-C8-C9 55° | 3.01
- 4: C1-N2-C4-O5 -69°; N2-C4-O5-C6 95°; C4-O5-C6-N7 15°; O5-C6-C8-C9 60° | 3.59

CN(C)COC(=N)CCCl

- 1: C1-N2-C4-O5 65°; N2-C4-O5-C6 -174°; C4-O5-C6-N7 -4°; O5-C6-C8-C9 -51°; C6-C8-C9-Cl10 -61° | 0.00
- 2: C1-N2-C4-O5 -65°; N2-C4-O5-C6 180°; C4-O5-C6-N7 0°; O5-C6-C8-C9 58°; C6-C8-C9-Cl10 179° | 0.44
- 3: C1-N2-C4-O5 64°; N2-C4-O5-C6 173°; C4-O5-C6-N7 4°; O5-C6-C8-C9 110°; C6-C8-C9-Cl10 -63° | 1.66

CN(C)COC(=N)CCF

- 1: C1-N2-C4-O5 -65°; N2-C4-O5-C6 179°; C4-O5-C6-N7 0°; O5-C6-C8-C9 60°; C6-C8-C9-F10 180° | 0.00
- 2: C1-N2-C4-O5 65°; N2-C4-O5-C6 -178°; C4-O5-C6-N7 0°; O5-C6-C8-C9 68°; C6-C8-C9-F10 -179° | 0.05
- 3: C1-N2-C4-O5 65°; N2-C4-O5-C6 179°; C4-O5-C6-N7 -1°; O5-C6-C8-C9 125°; C6-C8-C9-F10 69° | 0.58
- 4: C1-N2-C4-O5 64°; N2-C4-O5-C6 170°; C4-O5-C6-N7 4°; O5-C6-C8-C9 97°; C6-C8-C9-F10 -63° | 1.17
- 5: C1-N2-C4-O5 65°; N2-C4-O5-C6 180°; C4-O5-C6-N7 0°; O5-C6-C8-C9 151°; C6-C8-C9-F10 -71° | 2.34

CN(C)COC(=N)CS

- 1: C1-N2-C4-O5 -65°; N2-C4-O5-C6 179°; C4-O5-C6-N7 -1°; O5-C6-C8-S9 174°; C6-C8-S9-H21 -72° | 0.00
- 2: C1-N2-C4-O5 -64°; N2-C4-O5-C6 -177°; C4-O5-C6-N7 -1°; O5-C6-C8-S9 176°; C6-C8-S9-H21 -72° | 0.01
- 3: C1-N2-C4-O5 168°; N2-C4-O5-C6 -178°; C4-O5-C6-N7 2°; O5-C6-C8-S9 -174°; C6-C8-S9-H21 73° | 2.93
- 4: C1-N2-C4-O5 64°; N2-C4-O5-C6 -177°; C4-O5-C6-N7 -4°; O5-C6-C8-S9 -67°; C6-C8-S9-H21 65° | 3.38

CN(C)COC(=N)C[N+](=O)[O-]

- 1: C1-N2-C4-O5 -66°; N2-C4-O5-C6 -179°; C4-O5-C6-N7 -3°; O5-C6-C8-N9 156°; C6-C8-N9-O10 68°; hydrogen bond N7-H···O10 2.22 Å | 0.00
- 2: C1-N2-C4-O5 65°; N2-C4-O5-C6 174°; C4-O5-C6-N7 5°; O5-C6-C8-N9 52°; C6-C8-N9-O10 57° | 0.57
- 3: C1-N2-C4-O5 65°; N2-C4-O5-C6 -169°; C4-O5-C6-N7 -7°; O5-C6-C8-N9 -50°; C6-C8-N9-O10 -58° | 0.57

CN(C)COC(=N)C[Si](C)(C)C

- 1: C1-N2-C4-O5 -65°; N2-C4-O5-C6 179°; C4-O5-C6-N7 0°; O5-C6-C8-Si9 86°; C6-C8-Si9-C10 -177° | 0.00
- 2: C1-N2-C4-O5 -63°; N2-C4-O5-C6 -175°; C4-O5-C6-N7 1°; O5-C6-C8-Si9 -61°; C6-C8-Si9-C10 -35° | 0.24
- 3: C1-N2-C4-O5 68°; N2-C4-O5-C6 178°; C4-O5-C6-N7 -2°; O5-C6-C8-Si9 -89°; C6-C8-Si9-C10 57° | 2.83
- 4: C1-N2-C4-O5 -169°; N2-C4-O5-C6 177°; C4-O5-C6-N7 -2°; O5-C6-C8-Si9 -90°; C6-C8-Si9-C10 53° | 2.84
- 5: C1-N2-C4-O5 66°; N2-C4-O5-C6 177°; C4-O5-C6-N7 3°; O5-C6-C8-Si9 -71°; C6-C8-Si9-C10 -159° | 3.21